Computed bond strengths of C#CCC=CC=C=O (isolated molecules, 298.15 K, from a machine-learned potential, ±1.9 kJ/mol)

bond  radicals formed                        bond dissociation enthalpy (kJ/mol)
C-H   C#C[CH]C=CC=C=O + [H] (hydrogen atom)  315.2
C-C   C#C[CH2] + [CH]=CC=C=O                 379.5
C-H   C#CCC=C[C]=C=O + [H] (hydrogen atom)   399.8
C-C   [C]#C + [CH2]C=CC=C=O                  444.9
C-H   C#CCC=[C]C=C=O + [H] (hydrogen atom)   446.8
C-C   [CH]=CCC#C + [CH]=C=O                  452.1
C-H   C#CC[C]=CC=C=O + [H] (hydrogen atom)   463.5
C-H   [C]#CCC=CC=C=O + [H] (hydrogen atom)   558.2